# Conformers of CC(=O)O/C(=C/c1ccccc1)C1CC1 (calculated, isolated molecules, atoms numbered as in the SMILES, hydrogens last, ±0.4 kJ/mol)

conformer,shape,energy above the lowest (kJ/mol)
1,C1-C2-O4-C5 -175°; C2-O4-C5-C6 -122°; C5-C6-C7-C8 147°; O4-C5-C13-C14 127°,0.00
2,C1-C2-O4-C5 -178°; C2-O4-C5-C6 86°; C5-C6-C7-C8 -139°; O4-C5-C13-C14 -25°,1.62
3,C1-C2-O4-C5 178°; C2-O4-C5-C6 88°; C5-C6-C7-C8 140°; O4-C5-C13-C14 -46°,1.85